Conformers of COC(=O)c1ccc(C=O)nn1, calculated (gas phase, atoms numbered as in the SMILES, hydrogens last, ±0.1 kcal/mol)

conformer,shape,energy above the lowest (kcal/mol)
1,C1-O2-C3-O4 0°; O2-C3-C5-C6 180°; C7-C8-C9-O10 0°,0.00
2,C1-O2-C3-O4 0°; O2-C3-C5-C6 -1°; C7-C8-C9-O10 0°,1.73
3,C1-O2-C3-O4 0°; O2-C3-C5-C6 180°; C7-C8-C9-O10 180°,5.53
4,C1-O2-C3-O4 -167°; O2-C3-C5-C6 -149°; C7-C8-C9-O10 1°,7.31
5,C1-O2-C3-O4 0°; O2-C3-C5-C6 -1°; C7-C8-C9-O10 180°,7.41